# Geometry, calculated (gas phase, Å, at the energy minimum)

## NCOCB(O)O, C2H8BNO3

15
NCOCB(O)O
N 1.64 0.62 2.21
C 0.53 0.94 1.38
O 0.35 -0.02 0.35
C -0.77 0.28 -0.48
B -0.85 -0.82 -1.61
O -1.84 -0.75 -2.54
O 0.07 -1.82 -1.66
H 1.51 -0.27 2.66
H 2.50 0.58 1.68
H -0.38 0.98 1.99
H 0.69 1.92 0.92
H -0.67 1.28 -0.91
H -1.69 0.29 0.12
H -1.79 -1.47 -3.17
H 0.69 -1.72 -0.93

Rotational constants (GHz): 7.561, 1.139, 1.008

## NCOCC=O, C3H7NO2

13
NCOCC=O
N -1.59 0.90 1.64
C -1.10 0.64 0.33
O 0.11 -0.11 0.37
C 0.61 -0.36 -0.93
C 1.92 -1.09 -0.80
O 2.56 -1.46 -1.75
H -1.80 0.05 2.13
H -0.91 1.42 2.18
H -0.91 1.58 -0.18
H -1.85 0.08 -0.23
H -0.08 -0.97 -1.52
H 0.78 0.57 -1.48
H 2.26 -1.25 0.23

Rotational constants (GHz): 20.754, 1.357, 1.303

## NCOCCC(=O)O, C4H9NO3

17
NCOCCC(=O)O
N 0.55 -0.12 2.36
C -0.55 -0.88 1.85
O -0.59 -1.02 0.43
C -1.11 0.11 -0.23
C -0.46 0.20 -1.59
C 0.99 0.59 -1.48
O 1.47 1.24 -0.58
O 1.71 0.17 -2.53
H 1.42 -0.54 2.06
H 0.55 0.82 2.00
H -0.50 -1.89 2.23
H -1.48 -0.42 2.19
H -0.89 1.03 0.33
H -2.20 0.02 -0.33
H -0.95 0.96 -2.20
H -0.54 -0.75 -2.12
H 2.61 0.49 -2.39

Rotational constants (GHz): 3.560, 1.257, 1.057

## NCOCCO, C3H9NO2

15
NCOCCO
N -0.07 -1.72 -0.45
C -0.20 -1.18 0.91
O -0.88 0.04 0.90
C -0.10 1.20 0.64
C 0.09 1.52 -0.83
O 1.00 0.66 -1.48
H 0.56 -2.51 -0.45
H -0.97 -2.05 -0.77
H -0.77 -1.83 1.57
H 0.81 -1.06 1.31
H 0.88 1.10 1.12
H -0.64 2.02 1.11
H -0.89 1.50 -1.32
H 0.49 2.53 -0.91
H 0.67 -0.24 -1.36

Rotational constants (GHz): 4.925, 2.991, 2.056